# Calculated isomers (isolated molecules, 298.15 K)

## C4H6O5 (±1.7 kJ/mol)

{"isomer": "O=CCOC(=O)C(O)O", "delta_h_relative_to_the_lowest_isomer_listed_kj_per_mol": 72}
{"isomer": "COC(C(=O)O)C(=O)O", "delta_h_relative_to_the_lowest_isomer_listed_kj_per_mol": 0}

## C8H11FO2 (±2 kJ/mol)

{"isomer": "CC#C[C@H](O)CC(=O)CCF", "delta_h_relative_to_the_lowest_isomer_listed_kj_per_mol": 88}
{"isomer": "C#CC[C@H](O)CC(=O)CCF", "delta_h_relative_to_the_lowest_isomer_listed_kj_per_mol": 85}
{"isomer": "C=C(C)COC(=O)/C=C/CF", "delta_h_relative_to_the_lowest_isomer_listed_kj_per_mol": 0}

## C15H15N3 (±3 kJ/mol)

{"isomer": "C(#Cn1nccn1)c1cccc2c1CCCCC2", "delta_h_relative_to_the_lowest_isomer_listed_kj_per_mol": 313}
{"isomer": "C=C[C@H](N/C=C/c1ccncc1)c1ccncc1", "delta_h_relative_to_the_lowest_isomer_listed_kj_per_mol": 195}
{"isomer": "c1ccc(/N=N/[C@H]2Cc3ccccc3CN2)cc1", "delta_h_relative_to_the_lowest_isomer_listed_kj_per_mol": 167}
{"isomer": "C(=C\\N1CCc2cnccc2C1)/c1cccnc1", "delta_h_relative_to_the_lowest_isomer_listed_kj_per_mol": 125}
{"isomer": "N#Cc1ccccc1Cc1[nH]cc2c1CCNC2", "delta_h_relative_to_the_lowest_isomer_listed_kj_per_mol": 84}
{"isomer": "N#C[C@](N)(CCc1ccccc1)c1ccncc1", "delta_h_relative_to_the_lowest_isomer_listed_kj_per_mol": 81}
{"isomer": "Cc1ccc(C[C@](N)(C#N)c2ccncc2)cc1", "delta_h_relative_to_the_lowest_isomer_listed_kj_per_mol": 70}
{"isomer": "CC(C)(C)c1cc(-c2ccccc2)nc(C#N)n1", "delta_h_relative_to_the_lowest_isomer_listed_kj_per_mol": 45}
{"isomer": "CN(C)c1ccc2nc(-c3ccccc3)[nH]c2c1", "delta_h_relative_to_the_lowest_isomer_listed_kj_per_mol": 35}
{"isomer": "CC(C)(C)c1ccnc(-c2ccc(C#N)cc2)n1", "delta_h_relative_to_the_lowest_isomer_listed_kj_per_mol": 23}
{"isomer": "CN(C)c1nc2ccc(-c3ccccc3)cc2[nH]1", "delta_h_relative_to_the_lowest_isomer_listed_kj_per_mol": 16}
{"isomer": "NCc1ccc2nc(Cc3ccccc3)[nH]c2c1", "delta_h_relative_to_the_lowest_isomer_listed_kj_per_mol": 0}

## C16H23ClN4O2 (±1.4 kJ/mol)

{"isomer": "CCc1cc(NC(=O)[C@H]2[C@H](NC)[C@@]3(N)C[C@@H](O)N[C@@H]23)ccc1Cl", "delta_h_relative_to_the_lowest_isomer_listed_kj_per_mol": 15}
{"isomer": "CCc1cc(NC(=O)[C@H]2[C@H](NC)[C@]3(N)C[C@@H](O)N[C@H]23)ccc1Cl", "delta_h_relative_to_the_lowest_isomer_listed_kj_per_mol": 7}
{"isomer": "CCc1cc(NC(=O)[C@H]2[C@H](NC)[C@@]3(N)C[C@H](O)N[C@@H]23)ccc1Cl", "delta_h_relative_to_the_lowest_isomer_listed_kj_per_mol": 0}